Bonds broken and formed (calculated, isolated molecules, 298.15 K, bond dissociation enthalpies in kcal/mol, ±0.7 kcal/mol)

COCOC(=O)c1cccc(-c2ccccc2)c1 + methane, C → dimethyl ether, COC + COC(=O)c1cccc(-c2ccccc2)c1; broken O-C in COCOC(=O)c1cccc(-c2ccccc2)c1 88.5, C-H in methane, C 104.7; formed O-C in dimethyl ether, COC 83.5, C-H in COC(=O)c1cccc(-c2ccccc2)c1 99.1; ΔH 193.2 - 182.6 = 10.6 kcal/mol